Tautomers, calculated (gas phase, 298.15 K, ±1.7 kJ/mol)

tautomer A,tautomer B,ΔH (A to B) (kJ/mol),ΔG (A to B) (kJ/mol)
N#Cc1c[nH]ccc1=S,N#Cc1cnccc1S,-34.3,-34.8
N#CC1C=NC=CC1=S,N#Cc1cnccc1S,-139.1,-137.6